Distorted molecules: computed positions (Å), relaxed positions (Å), forces (kcal/mol/Å, ±0.2) and work on the way back, half of force times distance (kcal/mol); atoms in the order of the SMILES, hydrogens last

## C=C(SC)[C@@H]1CO1

| atom | x (Å) | y (Å) | z (Å) | x0 (Å) | y0 (Å) | z0 (Å) | Fx (kcal/mol/Å) | Fy (kcal/mol/Å) | Fz (kcal/mol/Å) | work (kcal/mol) |
| --- | --- | --- | --- | --- | --- | --- | --- | --- | --- | --- |
| C1 | 1.408 | 1.200 | 1.135 | 1.359 | 1.240 | 1.166 | -110.3 | -20.0 | -12.5 | 2.1 |
| C2 | 0.279 | 0.742 | 0.309 | 0.340 | 0.871 | 0.387 | 87.0 | 113.4 | 175.3 | 16.8 |
| S3 | -1.312 | 1.211 | 0.818 | -1.324 | 1.225 | 0.843 | -16.3 | -32.2 | -11.1 | -0.3 |
| C4 | -2.109 | -0.453 | 0.463 | -2.117 | -0.363 | 0.507 | -78.1 | 117.9 | 200.2 | 10.0 |
| C5 | 0.432 | 0.342 | -0.957 | 0.547 | 0.252 | -0.948 | 91.1 | -144.1 | -59.6 | 11.5 |
| C6 | 0.976 | -1.103 | -1.157 | 0.931 | -1.157 | -1.077 | -60.4 | 31.3 | 175.5 | 7.5 |
| O7 | 1.795 | -0.182 | -1.359 | 1.881 | -0.111 | -1.284 | 96.6 | 152.6 | -20.3 | 8.8 |
| H8 | 2.381 | 0.999 | 0.758 | 2.374 | 1.120 | 0.817 | 16.0 | 4.7 | -0.5 | 0.2 |
| H9 | 1.166 | 1.689 | 2.156 | 1.183 | 1.673 | 2.140 | 15.5 | -26.6 | -44.6 | 0.7 |
| H10 | -1.733 | -1.148 | 1.128 | -1.678 | -1.150 | 1.114 | 26.7 | -32.4 | 26.4 | 0.6 |
| H11 | -2.087 | -0.725 | -0.431 | -2.060 | -0.624 | -0.546 | -0.8 | -46.1 | -176.8 | 7.8 |
| H12 | -3.196 | -0.240 | 0.925 | -3.162 | -0.241 | 0.782 | 47.8 | -14.8 | -37.1 | 3.5 |
| H13 | -0.050 | 0.701 | -1.745 | -0.015 | 0.704 | -1.759 | -45.8 | 37.3 | -69.8 | -0.3 |
| H14 | 1.093 | -1.647 | -0.260 | 1.083 | -1.733 | -0.173 | 0.2 | -15.5 | 32.0 | 2.1 |
| H15 | 0.722 | -1.645 | -1.850 | 0.658 | -1.710 | -1.967 | -69.0 | -125.4 | -177.2 | 16.6 |

Sum of the work: 87.7 kcal/mol. Energy above the relaxed shape: 81.9 kcal/mol

## C[C@@H](Cl)CC=O

| atom | x (Å) | y (Å) | z (Å) | x0 (Å) | y0 (Å) | z0 (Å) | Fx (kcal/mol/Å) | Fy (kcal/mol/Å) | Fz (kcal/mol/Å) | work (kcal/mol) |
| --- | --- | --- | --- | --- | --- | --- | --- | --- | --- | --- |
| C1 | 0.697 | -0.426 | 1.328 | 0.673 | -0.395 | 1.345 | -16.7 | 38.1 | 21.4 | 1.0 |
| C2 | -0.631 | -0.068 | 0.646 | -0.600 | -0.065 | 0.597 | 49.8 | 25.5 | -37.3 | 1.7 |
| Cl3 | -1.631 | 0.971 | 1.622 | -1.637 | 0.984 | 1.627 | -9.7 | 11.3 | 17.0 | 0.1 |
| C4 | -0.344 | 0.672 | -0.700 | -0.356 | 0.654 | -0.714 | -27.4 | -53.6 | -2.4 | 0.7 |
| C5 | 0.237 | -0.248 | -1.781 | 0.232 | -0.226 | -1.782 | -1.0 | 45.1 | 8.0 | 0.5 |
| O6 | 0.423 | -1.417 | -1.655 | 0.410 | -1.415 | -1.670 | 2.3 | -27.0 | 0.1 | 0.0 |
| H7 | 1.319 | -1.048 | 0.713 | 1.288 | -1.057 | 0.737 | 2.6 | -7.1 | -4.7 | -0.1 |
| H8 | 0.466 | -0.870 | 2.290 | 0.446 | -0.893 | 2.285 | 3.5 | -10.6 | 0.9 | 0.1 |
| H9 | 1.218 | 0.526 | 1.593 | 1.230 | 0.515 | 1.562 | -4.5 | -15.2 | -9.7 | 0.2 |
| H10 | -1.189 | -0.924 | 0.433 | -1.183 | -0.965 | 0.421 | -19.3 | -31.3 | -4.9 | 0.6 |
| H11 | -1.263 | 1.060 | -1.141 | -1.292 | 1.055 | -1.114 | -3.8 | 1.5 | 2.4 | 0.1 |
| H12 | 0.281 | 1.495 | -0.549 | 0.301 | 1.516 | -0.570 | 26.4 | 30.7 | 5.6 | 0.5 |
| H13 | 0.496 | 0.300 | -2.720 | 0.487 | 0.291 | -2.724 | -2.3 | -7.3 | 3.6 | 0.0 |

Sum of the work: 5.4 kcal/mol. Energy above the relaxed shape: 5.3 kcal/mol